Distorted molecules, calculated positions (bohr) and forces (hartree/bohr, ±0.00018). Atoms in the order of the SMILES, hydrogens last

C[S@@](=O)[C@@H]1C(=O)N[C@H]1c1ccc(Cl)cc1

Energy above the relaxed shape: 0.0222 hartree

Positions:
C1 -3.278 -2.422 6.342
S2 -3.599 -2.768 3.091
O3 -5.969 -1.769 2.204
C4 -1.223 -0.326 2.233
C5 -2.086 2.446 2.926
O6 -2.571 3.571 4.944
N7 -2.105 3.147 0.452
C8 -1.459 0.532 -0.493
C9 0.771 0.453 -2.210
C10 0.966 -1.420 -4.037
C11 3.100 -1.764 -5.515
C12 5.019 -0.142 -5.167
Cl13 7.826 -0.418 -6.939
C14 5.043 1.807 -3.343
C15 2.801 2.000 -1.870
H16 -4.647 -3.711 7.196
H17 -1.478 -2.889 7.065
H18 -3.791 -0.484 6.825
H19 0.629 -0.770 2.846
H20 -2.873 4.615 -0.385
H21 -3.091 -0.195 -1.428
H22 -0.582 -2.741 -4.228
H23 3.204 -3.245 -6.860
H24 6.606 3.058 -3.104
H25 2.733 3.582 -0.515

Forces:
C1 -0.0343 0.0135 0.0204
S2 0.0580 -0.0166 -0.0224
O3 -0.0393 0.0167 -0.0051
C4 -0.0279 0.0157 0.0118
C5 -0.0096 0.0194 0.0521
O6 0.0123 -0.0303 -0.0556
N7 0.0174 -0.0407 0.0185
C8 -0.0068 0.0335 -0.0153
C9 -0.0015 -0.0202 -0.0009
C10 -0.0148 -0.0130 0.0028
C11 -0.0268 -0.0059 0.0058
C12 0.0590 0.0403 0.0101
Cl13 -0.0089 -0.0030 0.0009
C14 -0.0469 -0.0262 -0.0009
C15 0.0458 0.0415 0.0016
H16 0.0002 0.0014 -0.0017
H17 0.0235 -0.0048 0.0004
H18 0.0018 0.0000 0.0026
H19 0.0180 -0.0087 0.0071
H20 -0.0102 0.0186 -0.0105
H21 -0.0118 -0.0126 -0.0052
H22 -0.0018 -0.0003 -0.0024
H23 0.0008 -0.0094 -0.0096
H24 0.0059 0.0034 0.0000
H25 -0.0020 -0.0124 -0.0046

Bond to hydrogen, length, relaxed length, force on H away from its neighbour:
C1–H16 2.065 2.054 -0.0017
C1–H17 1.995 2.058 0.0225
C1–H18 2.062 2.055 0.0002
C4–H19 2.001 2.058 0.0208
N7–H20 1.856 1.904 0.0237
C8–H21 2.016 2.062 0.0165
C10–H22 2.044 2.046 0.0018
C11–H23 2.003 2.041 0.0134
C14–H24 2.016 2.042 0.0067
C15–H25 2.084 2.045 -0.0123

C=C[C@@H](O)CB(O)O

Energy above the relaxed shape: 0.0073 hartree

Positions:
C1 5.333 -0.080 1.008
C2 3.254 1.138 0.457
C3 0.672 0.107 0.779
O4 -0.751 1.550 2.567
C5 -0.800 0.037 -1.700
B6 -3.671 -0.870 -1.419
O7 -4.724 -1.979 -3.515
O8 -5.001 -0.700 0.764
H9 7.186 0.759 0.789
H10 5.303 -2.005 1.757
H11 3.317 3.088 -0.272
H12 0.862 -1.931 1.471
H13 0.219 1.680 4.033
H14 -0.882 2.084 -2.390
H15 0.179 -0.971 -3.115
H16 -6.424 -2.348 -3.187
H17 -4.079 0.276 2.024

Forces:
C1 0.0258 -0.0191 0.0105
C2 -0.0168 0.0303 -0.0077
C3 -0.0015 -0.0391 -0.0015
O4 -0.0142 -0.0006 -0.0252
C5 -0.0239 0.0461 0.0169
B6 0.0157 -0.0067 -0.0079
O7 0.0210 0.0106 0.0054
O8 -0.0013 0.0073 0.0029
H9 -0.0017 0.0001 -0.0018
H10 -0.0017 0.0059 -0.0027
H11 0.0011 -0.0095 0.0034
H12 -0.0028 0.0233 -0.0044
H13 0.0153 0.0029 0.0252
H14 0.0008 -0.0230 0.0058
H15 0.0117 -0.0140 -0.0141
H16 -0.0257 -0.0076 0.0020
H17 -0.0018 -0.0067 -0.0068

Bond to hydrogen, length, relaxed length, force on H away from its neighbour:
C1–H9 2.046 2.040 -0.0013
C1–H10 2.066 2.046 -0.0065
C2–H11 2.083 2.051 -0.0101
C3–H12 2.161 2.069 -0.0236
O4–H13 1.763 1.814 0.0296
C5–H14 2.162 2.070 -0.0237
C5–H15 1.994 2.062 0.0228
O7–H16 1.770 1.815 0.0266
O8–H17 1.841 1.824 -0.0091